Computed bond dissociation enthalpies (gas phase, 298.15 K, ±0.6 kcal/mol):

**CSC(O)NC(=O)c1ccccc1**

bond: radicals formed; bond dissociation enthalpy (kcal/mol)
C-H: CSC(O)NC(=O)c1c[c]ccc1 + [H]; 113.0
C-H: CSC(O)NC(=O)c1cc[c]cc1 + [H]; 113.0
C-H: CSC(O)NC(=O)c1[c]cccc1 + [H]; 111.0
N-H: CSC(O)[N]C(=O)c1ccccc1 + [H]; 104.4
C-C: CSC(O)N[C]=O + [c]1ccccc1; 102.9
O-H: CSC([O])NC(=O)c1ccccc1 + [H]; 101.5
C-H: [CH2]SC(O)NC(=O)c1ccccc1 + [H]; 94.9
C-N: CSC([NH])O + O=[C]c1ccccc1; 94.8
C-N: CS[CH]O + [NH]C(=O)c1ccccc1; 91.5
C-O: CS[CH]NC(=O)c1ccccc1 + [OH]; 89.9
C-H: CS[C](O)NC(=O)c1ccccc1 + [H]; 87.7
C-S: [CH3] + O=C(NC(O)[S])c1ccccc1; 76.2
C-S: C[S] + O=C(N[CH]O)c1ccccc1; 65.9

**CSC(S)NC(=O)c1ccccc1**

C-H: CSC(S)NC(=O)c1c[c]ccc1 + [H]; 113.0
C-H: CSC(S)NC(=O)c1cc[c]cc1 + [H]; 112.9
C-H: CSC(S)NC(=O)c1[c]cccc1 + [H]; 110.9
N-H: CSC(S)[N]C(=O)c1ccccc1 + [H]; 104.6
C-C: CSC(S)N[C]=O + [c]1ccccc1; 101.9
C-H: [CH2]SC(S)NC(=O)c1ccccc1 + [H]; 94.8
C-N: CSC([NH])S + O=[C]c1ccccc1; 94.4
C-H: CS[C](S)NC(=O)c1ccccc1 + [H]; 87.6
C-N: CS[CH]S + [NH]C(=O)c1ccccc1; 84.2
S-H: CSC([S])NC(=O)c1ccccc1 + [H]; 83.8
C-S: [CH3] + O=C(NC([S])S)c1ccccc1; 73.0
C-S: CS[CH]NC(=O)c1ccccc1 + [SH]; 64.4
C-S: C[S] + O=C(N[CH]S)c1ccccc1; 63.5

**N#CC(CN)NC(=O)c1ccccc1**

C-H: N#CC(CN)NC(=O)c1cc[c]cc1 + [H]; 112.9
C-H: N#CC(CN)NC(=O)c1c[c]ccc1 + [H]; 112.9
C-H: N#CC(CN)NC(=O)c1[c]cccc1 + [H]; 112.2
C-C: [C]#N + NC[CH]NC(=O)c1ccccc1; 110.1
N-H: N#CC(CN)[N]C(=O)c1ccccc1 + [H]; 108.7
C-C: N#CC(CN)N[C]=O + [c]1ccccc1; 102.3
N-H: N#CC(C[NH])NC(=O)c1ccccc1 + [H]; 101.6
C-N: N#CC([NH])CN + O=[C]c1ccccc1; 98.3
C-H: N#CC([CH]N)NC(=O)c1ccccc1 + [H]; 92.7
C-N: [CH2]C(C#N)NC(=O)c1ccccc1 + [NH2]; 90.3
C-H: N#C[C](CN)NC(=O)c1ccccc1 + [H]; 87.2
C-N: N#C[CH]CN + [NH]C(=O)c1ccccc1; 86.5
C-C: N#C[CH]NC(=O)c1ccccc1 + [CH2]N; 70.5